Enthalpies of isomers, calculated (gas phase, 298.15 K)

**C10H14N4O4 (±1.2 kJ/mol)**

isomer: ΔH relative to the lowest isomer listed (kJ/mol)
CO[C@@H]1[C@@H](/N=C\c2nnon2)[C@H]1OCCC(C)=O: 16
CO[C@@H]1[C@@H](/N=C\c2nnon2)[C@@H]1OCCC(C)=O: 11
CO[C@@H]1[C@H](/N=C/c2nnon2)[C@H]1OCCC(C)=O: 1
CO[C@@H]1[C@@H](/N=C/c2nnon2)[C@H]1OCCC(C)=O: 0

**C7H10FNO (±0.8 kJ/mol)**

NC(=O)[C@@H]1CCC=C[C@@H]1F: 5
NC(=O)[C@@H]1CCC=C[C@H]1F: 0

**C6H8BNO2 (±1.9 kJ/mol)**

NC(=O)CBc1ccco1: 328
Cc1ncccc1B(O)O: 0

**C10H20OS (±0.9 kJ/mol)**

C[S@@](=O)[C@H]1CC[C@H](C(C)(C)C)C1: 2
C[S@@](=O)[C@@H]1CC[C@H](C(C)(C)C)C1: 2
C[S@@](=O)[C@@H]1CC[C@@H](C(C)(C)C)C1: 1
C[S@@](=O)[C@H]1CC[C@@H](C(C)(C)C)C1: 0

**C13H21N3O2 (±1.2 kJ/mol)**

CO[C@@H]1NCC[C@@H](OCc2ccccc2)[C@H]1NN: 7
CO[C@@H]1NCC[C@H](OCc2ccccc2)[C@@H]1NN: 5
CO[C@@H]1NCC[C@H](OCc2ccccc2)[C@H]1NN: 4
CO[C@@H]1NCC[C@@H](OCc2ccccc2)[C@@H]1NN: 0

**C12H13NO3 (±1.1 kJ/mol)**

CO[C@@H]1C(=O)NC(=O)[C@@H]1c1ccc(C)cc1: 8
CO[C@@H]1C(=O)NC(=O)[C@H]1c1ccc(C)cc1: 0

**C7H9NO3 (±0.9 kJ/mol)**

O=C1N[C@@H]([C@@H]2CO2)[C@H]1[C@H]1CO1: 5
O=C1N[C@@H]([C@H]2CO2)[C@@H]1[C@H]1CO1: 0
O=C1N[C@@H]([C@@H]2CO2)[C@@H]1[C@H]1CO1: 0
O=C1N[C@@H]([C@@H]2CO2)[C@H]1[C@@H]1CO1: 0

**C12H14O3 (±1 kJ/mol)**

Cc1ccc(CC(=O)[C@@H](O)[C@H]2CO2)cc1: 4
Cc1ccc(CC(=O)[C@@H](O)[C@@H]2CO2)cc1: 0